Enthalpies of isomers (calculated, isolated molecules, 298.15 K, machine-learned potential, ±0.2 kcal/mol)

**C12H17N3O2S**

| isomer | ΔH relative to the lowest isomer listed (kcal/mol) |
| --- | --- |
| CC(C)C1(/C=C/NS(=O)(=O)c2ncccn2)CC1 | 1.3 |
| CC(C)C1(/C=C\NS(=O)(=O)c2ncccn2)CC1 | 0.0 |

**C10H16O2**

| isomer | ΔH relative to the lowest isomer listed (kcal/mol) |
| --- | --- |
| CC(=O)CC/C(O)=C\C1CCC1 | 1.8 |
| CC(=O)CC/C(O)=C/C1CCC1 | 0.0 |

**C6H13N3O3S**

| isomer | ΔH relative to the lowest isomer listed (kcal/mol) |
| --- | --- |
| CC(=O)N[C@@H](N)C(=O)NC[S@@](C)=O | 0.3 |
| CC(=O)N[C@@H](N)C(=O)NC[S@](C)=O | 0.0 |